Calculated bond strengths (isolated molecules, 298.15 K, ±0.02 eV):

CSC1CN1C(N)=O

bond	radicals formed	bond dissociation enthalpy (eV)
C-S	methyl radical, [CH3] + NC(=O)N1CC1[S]	3.177
C-S	C[S] + NC(=O)N1[CH]C1	3.423
C-N	CSC1C[N]1 + N[C]=O	3.663
C-H	[CH2]SC1CN1C(N)=O + hydrogen atom, [H]	4.083
C-H	CS[C]1CN1C(N)=O + hydrogen atom, [H]	4.329
C-N	CSC1CN1[C]=O + amino radical, [NH2]	4.385
C-H	CSC1[CH]N1C(N)=O + hydrogen atom, [H]	4.561
N-H	CSC1CN1C([NH])=O + hydrogen atom, [H]	4.840

CSCC(=O)Nc1cccc(C(N)=O)c1

bond	radicals formed	bond dissociation enthalpy (eV)
C-S	C[S] + [CH2]C(=O)Nc1cccc(C(N)=O)c1	3.078
C-S	methyl radical, [CH3] + NC(=O)c1cccc(NC(=O)C[S])c1	3.248
C-C	[CH2]SC + NC(=O)c1cccc(N[C]=O)c1	3.561
C-N	CSC[C]=O + [NH]c1cccc(C(N)=O)c1	3.757
C-H	CS[CH]C(=O)Nc1cccc(C(N)=O)c1 + hydrogen atom, [H]	3.929
C-H	[CH2]SCC(=O)Nc1cccc(C(N)=O)c1 + hydrogen atom, [H]	4.123
C-N	CSCC(=O)Nc1cccc([C]=O)c1 + amino radical, [NH2]	4.283
N-H	CSCC(=O)[N]c1cccc(C(N)=O)c1 + hydrogen atom, [H]	4.336
C-C	CSCC(=O)Nc1c[c]ccc1 + N[C]=O	4.390
C-H	CSCC(=O)Nc1[c]c(C(N)=O)ccc1 + hydrogen atom, [H]	4.788
N-H	CSCC(=O)Nc1cccc(C([NH])=O)c1 + hydrogen atom, [H]	4.812
C-H	CSCC(=O)Nc1cc[c]c(C(N)=O)c1 + hydrogen atom, [H]	4.851
C-H	CSCC(=O)Nc1c[c]cc(C(N)=O)c1 + hydrogen atom, [H]	4.899
C-N	CSCC([NH])=O + NC(=O)c1c[c]ccc1	4.904
C-H	CSCC(=O)Nc1[c]ccc(C(N)=O)c1 + hydrogen atom, [H]	4.920